## Computed electron affinities of radicals (isolated molecules, 298.15 K, from a machine-learned potential, ±0.4 kcal/mol)

| radical | anion | electron affinity (kcal/mol) |
| --- | --- | --- |
| C[C](F)S(C)(=O)=O | C[C-](F)S(C)(=O)=O | 43.1 |
| [CH2]S(=O)(=O)C(C)F | [CH2-]S(=O)(=O)C(C)F | 57.3 |